Calculated positions (nm) and forces (kJ/mol/nm, ±9), a distorted molecule. Atoms in the order of the SMILES, hydrogens last

**COc1ccc(/C(CS(C)(=O)=O)=N\O)cc1**

Energy above the relaxed shape: 213.7 kJ/mol

C1: at (-0.2061, -0.2906, -0.3403); force (-7092, -3620, 4118)
O2: at (-0.2828, -0.1958, -0.2447); force (296, -3007, -4075)
C3: at (-0.2037, -0.1317, -0.1668); force (435, 1486, 1711)
C4: at (-0.0674, -0.1459, -0.1570); force (1128, 131, 1921)
C5: at (-0.0017, -0.0788, -0.0485); force (918, 351, -1352)
C6: at (-0.0644, 0.0202, 0.0315); force (364, -2155, -1242)
C7: at (0.0135, 0.0880, 0.1343); force (-1279, 3158, -444)
C8: at (0.1211, 0.0230, 0.2084); force (1071, 322, 382)
S9: at (0.2900, 0.0592, 0.1575); force (-1202, -3919, -6897)
C10: at (0.3102, 0.2259, 0.1733); force (3938, 547, 2738)
O11: at (0.3746, -0.0184, 0.2396); force (965, -47, 1533)
O12: at (0.2959, 0.0181, 0.0067); force (-188, 1961, 4405)
N13: at (-0.0011, 0.2161, 0.1658); force (309, -2090, -266)
O14: at (-0.0973, 0.2837, 0.0892); force (326, -1564, -253)
C15: at (-0.2024, 0.0314, 0.0087); force (-930, 1703, 1328)
C16: at (-0.2719, -0.0425, -0.0840); force (1111, 524, 752)
H17: at (-0.1429, -0.2451, -0.4001); force (3183, 2238, -2314)
H18: at (-0.3000, -0.3290, -0.4010); force (2153, 532, 998)
H19: at (-0.1709, -0.3771, -0.2708); force (-141, 1573, -1575)
H20: at (-0.0123, -0.2223, -0.2115); force (-107, 446, 33)
H21: at (0.1094, -0.0901, -0.0477); force (-996, 37, 390)
H22: at (0.1157, -0.0834, 0.1981); force (118, -623, 195)
H23: at (0.1245, 0.0549, 0.3113); force (-388, -156, 503)
H24: at (0.4222, 0.2445, 0.1471); force (-1954, -269, 124)
H25: at (0.3058, 0.2438, 0.2861); force (-373, 216, -1533)
H26: at (0.2436, 0.2759, 0.1123); force (-1243, 1167, -887)
H27: at (-0.0906, 0.3639, 0.1355); force (-323, 1831, 447)
H28: at (-0.2586, 0.1062, 0.0700); force (459, -817, -586)
H29: at (-0.3776, -0.0335, -0.0914); force (-560, 41, -155)